Calculated bond lengths and angles (gas phase, atoms numbered as in the SMILES, hydrogens last)

CCCN(C)/C=C/B(O)O

bond	length (Å)
C1-C2	1.521
C2-C3	1.526
C3-N4	1.450
N4-C5	1.442
N4-C6	1.358
C6=C7	1.357
C7-B8	1.533
B8-O9	1.372
B8-O10	1.377

angle	value (degrees)
C1-C2-C3	112.7
C2-C3-N4	113.8
C3-N4-C5	117.7
C3-N4-C6	120.3
C5-N4-C6	119.1
N4-C6-C7	127.6
C6-C7-B8	119.7
C7-B8-O9	120.0
C7-B8-O10	123.8
O9-B8-O10	116.2

CCCN(C)/C=C\C(F)(F)F

bond	length (Å)
C1-C2	1.521
C2-C3	1.526
C3-N4	1.453
N4-C5	1.447
N4-C6	1.355
C6=C7	1.353
C7-C8	1.478
C8-F9	1.349
C8-F10	1.353
C8-F11	1.340

angle	value (degrees)
C1-C2-C3	112.7
C2-C3-N4	113.5
C3-N4-C5	116.1
C3-N4-C6	119.0
C5-N4-C6	123.6
N4-C6-C7	133.1
C6-C7-C8	129.8
C7-C8-F9	113.6
C7-C8-F10	114.6
C7-C8-F11	110.1
F9-C8-F10	105.4
F9-C8-F11	106.6
F10-C8-F11	105.9